Geometry, calculated (gas phase, Å, at the energy minimum)

C=C[C@H](C=O)SC#N, C5H5NOS:

Rotational constants (GHz): 2.059, 1.407, 1.179

13
C=C[C@H](C=O)SC#N
N -2.9312 -0.4367 -1.3992
C 0.1257 0.6260 0.2489
C -0.7110 0.4686 1.5075
O -0.9369 -0.5964 2.0156
H -1.1162 1.4098 1.9153
H -0.0310 -1.4535 -0.4265
H 0.9173 1.3537 0.4471
S -0.9068 1.5275 -0.9795
H 2.3478 -1.7591 -0.9172
C -2.1026 0.3568 -1.2156
C 0.6800 -0.6515 -0.2769
H 2.6912 -0.0254 -0.3804
C 1.9737 -0.8198 -0.5392

C=C[C@H](CC)SC#N, C6H9NS:

Rotational constants (GHz): 2.677, 1.179, 0.883

17
C=C[C@H](CC)SC#N
C -1.2820 1.2489 1.3719
H -2.1869 1.0281 0.8061
H 1.6741 0.8572 -0.1481
S 0.9307 -2.0830 0.4572
H 1.2490 1.3677 -2.5015
H -1.5782 1.6044 2.3569
C -0.4029 0.0120 1.4923
H -0.9293 -0.7687 2.0440
H -0.2129 0.2369 -2.4897
H -0.8926 -0.8173 -0.4436
H 0.5033 0.2481 2.0553
C 1.1515 -2.6010 -1.1325
H -0.7581 2.0551 0.8615
C 0.8328 0.4143 -0.6707
C 0.6095 0.6917 -1.9538
C -0.0061 -0.5279 0.1206
N 1.2980 -2.9664 -2.2259

C=C[C@H](CF)SC#N, C5H6FNS:

Rotational constants (GHz): 2.471, 1.302, 0.935

14
C=C[C@H](CF)SC#N
H -0.9175 -2.7502 -0.6397
H -0.1406 0.3902 2.3984
F -1.4243 1.6390 1.4869
C 0.9284 0.7755 -2.2336
C 0.2013 0.3959 0.2843
H 0.8185 -2.1317 -0.5021
H 0.5404 1.9212 1.7807
H -1.7630 -0.5523 0.0366
C -0.7004 -0.7479 -0.0321
S 0.1323 1.6737 -1.0484
C -0.2421 -1.9406 -0.4078
N 1.4784 0.1547 -3.0477
H 1.2390 0.0681 0.3483
C -0.1506 1.1044 1.5762

C=C[C@H](CN)SC#N, C5H8N2S:

Rotational constants (GHz): 1.795, 1.483, 1.074

16
C=C[C@H](CN)SC#N
C -0.4506 -0.1544 -1.3749
H 0.0818 1.5757 -0.2330
N 1.3674 0.6282 1.8495
H 2.2289 0.2803 2.2467
N -2.0586 -2.1948 1.3382
H -0.5962 -0.0612 -3.4718
C -1.8924 -1.0533 1.1930
S -1.6398 0.6042 0.9900
H 1.8748 -0.1160 -0.0208
H 0.6515 0.5195 2.5559
C -0.1391 0.5183 -0.0800
C 1.0216 -0.1325 0.6582
H -0.7232 -1.2025 -1.3189
C -0.3833 0.4634 -2.5523
H -0.1159 1.5093 -2.6247
H 0.7731 -1.1842 0.8449

C=C[C@H](SC#N)C(=O)OC, C6H7NO2S:

Rotational constants (GHz): 2.093, 0.720, 0.588

17
C=C[C@H](SC#N)C(=O)OC
C -1.0727 0.1379 -2.2248
H 0.6519 -1.7224 3.0858
O -0.2350 -1.2081 1.2795
C 0.6386 -0.2709 0.9184
S 1.0450 2.2119 0.0424
H 1.1102 -2.7327 1.7026
H -0.9988 0.9371 0.2490
C 0.0386 3.1791 -0.9115
N -0.6476 3.8517 -1.5649
H 0.9628 -0.2335 -1.8212
H -0.5342 -2.8641 2.3893
O 1.7780 -0.2045 1.3008
H -1.0414 -0.2457 -3.2334
C 0.0128 0.1372 -1.4552
C 0.2929 -2.1978 2.1777
C 0.0130 0.6936 -0.0681
H -2.0141 0.5313 -1.8663

C=C[C@H](SC#N)C(C)(C)C, C8H13NS:

Rotational constants (GHz): 1.694, 0.848, 0.679

23
C=C[C@H](SC#N)C(C)(C)C
C -0.4937 0.3237 0.3051
H 0.9196 -1.3241 2.1129
H 1.1472 -2.1005 -1.4905
H 2.2647 0.5180 0.9339
H -1.4098 -0.2468 0.4649
H 2.7956 -0.7107 -0.2079
H -2.0604 2.3439 -2.0382
C 0.6609 -0.6690 0.0449
H 2.0613 0.7751 -0.8015
C -0.7185 1.3430 -0.7598
H -0.2920 -2.2330 1.2090
H 1.4251 -2.4965 0.8968
N -2.7495 2.3669 2.2338
H 0.3957 -0.6288 -2.1186
C 2.0193 0.0284 -0.0095
H -2.7911 1.0284 -0.9651
S -0.1714 1.2023 1.9083
C 0.6781 -1.7394 1.1355
C 0.3844 -1.3456 -1.2989
C -1.9188 1.5820 -1.2860
H -0.5888 -1.8385 -1.2953
C -1.6970 1.8928 2.0960
H 0.1388 1.9286 -1.0697